Computed vibrations of ClC(Cl)CCc1ccco1, C7H8Cl2O (gas phase, harmonic)

Vibrational wavenumbers, cm⁻¹: 34, 43, 58, 167, 197, 255, 303, 350, 398, 475, 610, 638, 658, 703, 750, 786, 821, 877, 886, 900, 934, 968, 1021, 1037, 1100, 1112, 1163, 1186, 1226, 1246, 1253, 1286, 1328, 1366, 1389, 1426, 1480, 1483, 1553, 1647, 3056, 3063, 3111, 3122, 3142, 3256, 3267, 3292
Zero-point energy: 3.746 eV
Entropy at 298.15 K (vibrations below 60 cm^-1 counted as 60): 417.6 J/(mol K)
Rotational constants (GHz): 1.680, 0.548, 0.497